Isomers (calculated, gas phase, 298.15 K):

C9H18O2Si (±2 kJ/mol)

| isomer | relative enthalpy (kJ/mol) |
| --- | --- |
| C#CCC(OC)(OC)[Si](C)(C)C | 255.5 |
| CC(=O)CC/C(O)=C/[Si](C)(C)C | 0.0 |
| CC(=O)C/C=C(\O)C[Si](C)(C)C | 0.0 |

C12H14O (±1 kJ/mol)

| isomer | relative enthalpy (kJ/mol) |
| --- | --- |
| C=C(CO/C=C/C)c1ccccc1 | 1.3 |
| C=C(CO/C=C\C)c1ccccc1 | 0.0 |

C4H11NSi (±0.7 kJ/mol)

| isomer | relative enthalpy (kJ/mol) |
| --- | --- |
| CC[C@@H]1N[C@@H]1[SiH3] | 8.0 |
| CC[C@@H]1N[C@H]1[SiH3] | 0.0 |

C7H13NO2 (±0.8 kJ/mol)

| isomer | relative enthalpy (kJ/mol) |
| --- | --- |
| CCC/C=N\CC(=O)OC | 9.0 |
| CCC/C=N/CC(=O)OC | 0.0 |

C11H18N4O2S2 (±3 kJ/mol)

| isomer | relative enthalpy (kJ/mol) |
| --- | --- |
| OCC[C@@]12CC[C@H](Sc3nnno3)[C@@H]1CCNCS2 | 197.0 |
| CS[C@@H]1NC[C@@H](/C=C/c2cnc[nH]2)C[C@@H]1S(N)(=O)=O | 9.2 |
| NC[C@@]1(S)CN[C@H](O[C@H]2Cc3nsnc3CCO2)C1 | 0.0 |

C8H7F3O3 (±1 kJ/mol)

| isomer | relative enthalpy (kJ/mol) |
| --- | --- |
| O/C(=C/c1ccco1)COC(F)(F)F | 17.6 |
| O/C(=C\c1ccco1)COC(F)(F)F | 0.0 |